# Isomers, calculated (gas phase, 298.15 K)

## C9H18O2Si (±0.2 kcal/mol)

| isomer | enthalpy above the lowest of these (kcal/mol) |
| --- | --- |
| C[Si](C)(C)[C@H]1CC[C@H](CO)C1=O | 0.0 |
| C[Si](C)(C)[C@H]1CC[C@@H](CO)C1=O | 0.1 |

## C13H13N3OS (±0.8 kcal/mol)

| isomer | enthalpy above the lowest of these (kcal/mol) |
| --- | --- |
| O=C(Nc1cccc2ncccc12)N1CCSC1 | 0.0 |
| O=C(Nc1cncc2c1CCCC2)c1cncs1 | 1.0 |
| CC(=O)[C@]1(CN)Nc2cc3ccncc3cc2S1 | 3.7 |
| CCc1cc(C=O)cc(CSc2ncncn2)c1 | 14.0 |
| C[C@H](C[C@@H](C#N)n1cccc1)c1sncc1C=O | 34.9 |

## C5H10O3 (±0.4 kcal/mol)

| isomer | enthalpy above the lowest of these (kcal/mol) |
| --- | --- |
| CO[C@H](C)OC(C)=O | 0.0 |
| COCCC(=O)OC | 11.4 |
| O=C[C@H](O)CCCO | 13.5 |
| CCC(O)(O)[C@H]1CO1 | 24.2 |
| OCC/C=C/OCO | 29.0 |

## C15H23N5O (±0.3 kcal/mol)

| isomer | enthalpy above the lowest of these (kcal/mol) |
| --- | --- |
| C#Cc1cncnc1N(C)C[C@H](O)[C@H]1CCCC[C@H]1NN | 0.0 |
| C#Cc1cncnc1N(C)C[C@H](O)[C@@H]1CCCC[C@@H]1NN | 0.2 |
| C#Cc1cncnc1N(C)C[C@H](O)[C@@H]1CCCC[C@H]1NN | 1.1 |
| C#Cc1cncnc1N(C)C[C@H](O)[C@H]1CCCC[C@@H]1NN | 3.6 |

## C19H30N2S (±0.3 kcal/mol)

| isomer | enthalpy above the lowest of these (kcal/mol) |
| --- | --- |
| c1cc(CCC[C@]23CCCCCC[C@@H]2CCCSC3)cnn1 | 0.0 |
| c1cc(CCC[C@]23CCCCCC[C@H]2CCCSC3)cnn1 | 1.2 |

## C8H16OSi (±0.2 kcal/mol)

| isomer | enthalpy above the lowest of these (kcal/mol) |
| --- | --- |
| C=CC/C=C\O[Si](C)(C)C | 0.0 |
| C=CC/C=C/O[Si](C)(C)C | 0.5 |